Bond dissociation enthalpy by substituent, computed (gas phase, 298.15 K, from a machine-learned potential, ±0.02 eV)

substituent: molecule, product, bond dissociation enthalpy (eV)
- isopropyl: COc1cc(C(C)C)n[nH]1, COc1[c]c(C(C)C)n[nH]1 + [H], 5.218
- H: COc1ccn[nH]1, COc1[c]cn[nH]1 + [H], 5.240
- amino: COc1cc(N)n[nH]1, COc1[c]c(N)n[nH]1 + [H], 5.242
- hydroxymethyl: COc1cc(CO)n[nH]1, COc1[c]c(CO)n[nH]1 + [H], 5.250
- mercapto: COc1cc(S)n[nH]1, COc1[c]c(S)n[nH]1 + [H], 5.267
- methoxy: COc1cc(OC)[nH]n1, COc1[c]c(OC)[nH]n1 + [H], 5.292
- chloro: COc1cc(Cl)n[nH]1, COc1[c]c(Cl)n[nH]1 + [H], 5.302
- methoxycarbonyl: COC(=O)c1cc(OC)[nH]n1, COC(=O)c1[c]c(OC)[nH]n1 + [H], 5.305